Electron affinities of radicals (computed, isolated molecules, 298.15 K, machine-learned potential, ±2 kJ/mol)

radical	anion	electron affinity (kJ/mol)
[O]C(=O)c1nnc(O)s1	O=C([O-])c1nnc(O)s1	408
[O]c1nnc(C(=O)O)s1	O=C(O)c1nnc([O-])s1	381